**Conformers (computed, gas phase, atoms numbered as in the SMILES, hydrogens last, ±0.1 kcal/mol)**

**NS(=O)(=O)[C@H]1C[C@H]2CCCN[C@H]2C1**

{"conformer": "1", "shape": "H14-N1-S2-O3 128°; N1-S2-C5-C6 180°; C6 on C7 axial; C13 on C12 equatorial; hydrogen bond N11-H···O3 2.23 Å", "relative_energy_kcal_per_mol": 0.00}
{"conformer": "2", "shape": "H14-N1-S2-O3 3°; N1-S2-C5-C6 61°; C6 on C7 axial; C13 on C12 equatorial; hydrogen bond N11-H···O4 2.25 Å", "relative_energy_kcal_per_mol": 0.22}
{"conformer": "3", "shape": "H14-N1-S2-O3 -1°; N1-S2-C5-C6 -63°; C6 on C7 axial; C13 on C12 equatorial", "relative_energy_kcal_per_mol": 0.73}
{"conformer": "4", "shape": "H14-N1-S2-O3 -5°; N1-S2-C5-C6 -59°", "relative_energy_kcal_per_mol": 4.78}
{"conformer": "5", "shape": "H14-N1-S2-O3 5°; N1-S2-C5-C6 63°", "relative_energy_kcal_per_mol": 4.82}

**NS(=O)(=O)[C@H]1C[C@H]2CCCN[C@@H]2C1**

{"conformer": "1", "shape": "H14-N1-S2-O3 129°; N1-S2-C5-C6 59°; C6 on C7 equatorial; C13 on C12 equatorial", "relative_energy_kcal_per_mol": 0.00}
{"conformer": "2", "shape": "H14-N1-S2-O3 127°; N1-S2-C5-C6 -64°; C6 on C7 equatorial; C13 on C12 equatorial", "relative_energy_kcal_per_mol": 0.44}
{"conformer": "3", "shape": "H14-N1-S2-O3 -2°; N1-S2-C5-C6 177°; C6 on C7 equatorial; C13 on C12 equatorial", "relative_energy_kcal_per_mol": 1.06}
{"conformer": "4", "shape": "H14-N1-S2-O3 -127°; N1-S2-C5-C6 -65°; C6 on C7 equatorial; C13 on C12 equatorial", "relative_energy_kcal_per_mol": 1.25}
{"conformer": "5", "shape": "H14-N1-S2-O3 -126°; N1-S2-C5-C6 176°", "relative_energy_kcal_per_mol": 6.18}

**NS(=O)(=O)[C@H]1C[C@@H]2CCCN[C@H]2C1**

{"conformer": "1", "shape": "H14-N1-S2-O3 6°; N1-S2-C5-C6 -57°; C6 on C7 equatorial; C13 on C12 equatorial", "relative_energy_kcal_per_mol": 0.00}
{"conformer": "2", "shape": "H14-N1-S2-O3 126°; N1-S2-C5-C6 65°; C6 on C7 equatorial; C13 on C12 equatorial", "relative_energy_kcal_per_mol": 0.09}
{"conformer": "3", "shape": "H14-N1-S2-O3 3°; N1-S2-C5-C6 -58°; C6 on C7 equatorial; C13 on C12 equatorial", "relative_energy_kcal_per_mol": 0.94}
{"conformer": "4", "shape": "H14-N1-S2-O3 -5°; N1-S2-C5-C6 -176°", "relative_energy_kcal_per_mol": 6.14}
{"conformer": "5", "shape": "H14-N1-S2-O3 1°; N1-S2-C5-C6 -57°", "relative_energy_kcal_per_mol": 6.22}